Reaction thermochemistry (computed, gas phase, 298.15 K, ±0.5 to 1.1 kcal/mol)

| reaction | type | heat of reaction (kcal/mol) | Gibbs energy of reaction (kcal/mol) | log10 K |
| --- | --- | --- | --- | --- |
| [N-]=[N+]=NC1CCCO1 + ClCl = [N-]=[N+]=NC1CC(Cl)CO1 + Cl | chlorination of a saturated carbon | -28.6 | -27.8 | 20.3 |
| [N-]=[N+]=NC1CCCO1 + ClCl = [N-]=[N+]=NC1OCCC1Cl + Cl | chlorination of a saturated carbon | -29.0 | -28.2 | 20.7 |
| [N-]=[N+]=NC1CCCO1 + C#C = c1cn(C2CCCO2)nn1 | addition of acetylene to the azide | -64.0 | -51.1 | 37.5 |
| [N-]=[N+]=NC1CCCO1 + [H][H] = NC1CCCO1 + N#N | reduction of the azide with hydrogen | -77.2 | -79.0 | 57.9 |
| c1ccc(C2CC(C3CC3)CO2)cc1 + O[N+](=O)[O-] = O=[N+]([O-])c1ccc(C2CC(C3CC3)CO2)cc1 + O | nitration of the aromatic ring with nitric acid | -31.2 | -29.6 | 21.7 |
| c1ccc(C2CC(C3CC3)CO2)cc1 + ClCl = Clc1ccc(C2CC(C3CC3)CO2)cc1 + Cl | chlorination of the aromatic ring | -29.6 | -29.0 | 21.2 |
| c1ccc(C2CC(C3CC3)CO2)cc1 + ClCl = ClC1(C2COC(c3ccccc3)C2)CC1 + Cl | chlorination of a saturated carbon | -29.9 | -28.8 | 21.1 |
| c1ccc(C2CC(C3CC3)CO2)cc1 + ClCl = Clc1ccccc1C1CC(C2CC2)CO1 + Cl | chlorination of the aromatic ring | -29.9 | -29.3 | 21.5 |
| c1ccc(C2CC(C3CC3)CO2)cc1 + ClCl = ClC1(c2ccccc2)CC(C2CC2)CO1 + Cl | chlorination of a saturated carbon | -35.0 | -34.3 | 25.2 |
| c1ccc(C2CC(C3CC3)CO2)cc1 + [H][H] = CC(C)C1COC(c2ccccc2)C1 | opening of the three-membered ring with hydrogen | -37.6 | -29.4 | 21.6 |
| c1ccc(C2CC(C3CC3)CO2)cc1 + O[N+](=O)[O-] = O=[N+]([O-])c1ccccc1C1CC(C2CC2)CO1 + O | nitration of the aromatic ring with nitric acid | -28.7 | -26.7 | 19.6 |
| c1ccc(C2CC(C3CC3)CO2)cc1 + [H][H] = CCCC1COC(c2ccccc2)C1 | opening of the three-membered ring with hydrogen | -35.9 | -28.2 | 20.7 |
| c1ccc(CC2CC(C3CC3)CO2)cc1 + ClCl = Clc1ccc(CC2CC(C3CC3)CO2)cc1 + Cl | chlorination of the aromatic ring | -28.7 | -28.3 | 20.7 |
| c1ccc(CC2CC(C3CC3)CO2)cc1 + [H][H] = CC(C)C1COC(Cc2ccccc2)C1 | opening of the three-membered ring with hydrogen | -37.5 | -29.4 | 21.5 |
| c1ccc(CC2CC(C3CC3)CO2)cc1 + ClCl = ClC1OC(Cc2ccccc2)CC1C1CC1 + Cl | chlorination of a saturated carbon | -35.9 | -34.9 | 25.6 |
| c1ccc(CC2CC(C3CC3)CO2)cc1 + ClCl = ClC1(C2CC2)COC(Cc2ccccc2)C1 + Cl | chlorination of a saturated carbon | -31.5 | -30.3 | 22.2 |
| c1ccc(CC2CC(C3CC3)CO2)cc1 + ClCl = Clc1ccccc1CC1CC(C2CC2)CO1 + Cl | chlorination of the aromatic ring | -29.8 | -28.7 | 21.0 |
| c1ccc(CC2CC(C3CC3)CO2)cc1 + [H][H] = CCCC1COC(Cc2ccccc2)C1 | opening of the three-membered ring with hydrogen | -35.7 | -28.1 | 20.6 |
| c1ccc(CC2CC(C3CC3)CO2)cc1 + O[N+](=O)[O-] = O=[N+]([O-])c1ccccc1CC1CC(C2CC2)CO1 + O | nitration of the aromatic ring with nitric acid | -28.0 | -26.2 | 19.2 |
| c1ccc(CC2CC(C3CC3)CO2)cc1 + C = CC1CC(C2CC2)CO1 + Cc1ccccc1 | exchange of groups with methane | 4.4 | 0.8 | -0.6 |
| c1ccc(CC2CC(c3ccccc3)CO2)cc1 + ClCl = Clc1ccccc1C1COC(Cc2ccccc2)C1 + Cl | chlorination of the aromatic ring | -28.9 | -28.4 | 20.8 |
| c1ccc(CC2CC(c3ccccc3)CO2)cc1 + O[N+](=O)[O-] = O=[N+]([O-])c1ccc(CC2CC(c3ccccc3)CO2)cc1 + O | nitration of the aromatic ring with nitric acid | -31.0 | -29.6 | 21.7 |
| c1ccc(CC2CC(c3ccccc3)CO2)cc1 + ClCl = Clc1ccccc1CC1CC(c2ccccc2)CO1 + Cl | chlorination of the aromatic ring | -29.4 | -28.8 | 21.1 |
| c1ccc(CC2CC(c3ccccc3)CO2)cc1 + ClCl = ClC1(Cc2ccccc2)CC(c2ccccc2)CO1 + Cl | chlorination of a saturated carbon | -36.1 | -35.8 | 26.2 |
| c1ccc(CC2CC(c3ccccc3)CO2)cc1 + O[N+](=O)[O-] = O=[N+]([O-])c1ccccc1CC1CC(c2ccccc2)CO1 + O | nitration of the aromatic ring with nitric acid | -27.9 | -26.2 | 19.2 |
| c1ccc(CC2CC(c3ccccc3)CO2)cc1 + C = CC1CC(c2ccccc2)CO1 + Cc1ccccc1 | exchange of groups with methane | 4.1 | 0.0 | -0.0 |
| c1ccc(CC2CC(c3ccccc3)CO2)cc1 + ClCl = ClC1(c2ccccc2)COC(Cc2ccccc2)C1 + Cl | chlorination of a saturated carbon | -30.1 | -29.0 | 21.3 |
| c1ccc(CC2CCOC2)cc1 + O[N+](=O)[O-] = O=[N+]([O-])c1ccc(CC2CCOC2)cc1 + O | nitration of the aromatic ring with nitric acid | -31.0 | -29.2 | 21.4 |
| c1ccc(CC2CCOC2)cc1 + ClCl = Clc1ccccc1CC1CCOC1 + Cl | chlorination of the aromatic ring | -30.3 | -29.2 | 21.4 |
| c1ccc(CC2CCOC2)cc1 + ClCl = Clc1cccc(CC2CCOC2)c1 + Cl | chlorination of the aromatic ring | -29.7 | -28.8 | 21.1 |
| c1ccc(CC2CCOC2)cc1 + ClCl = ClC1OCCC1Cc1ccccc1 + Cl | chlorination of a saturated carbon | -36.2 | -34.8 | 25.5 |
| c1ccc(CC2CCOC2)cc1 + O[N+](=O)[O-] = O=[N+]([O-])c1cccc(CC2CCOC2)c1 + O | nitration of the aromatic ring with nitric acid | -31.0 | -29.1 | 21.3 |
| c1ccc(CC2CCOC2)cc1 + ClCl = ClC1COCC1Cc1ccccc1 + Cl | chlorination of a saturated carbon | -30.9 | -29.5 | 21.6 |
| c1ccc(CC2CCOC2)cc1 + C = CC1CCOC1 + Cc1ccccc1 | exchange of groups with methane | 3.1 | 0.3 | -0.2 |
| c1ccc(CC2COC(c3ccccc3)C2)cc1 + O[N+](=O)[O-] = O=[N+]([O-])c1ccc(C2CC(Cc3ccccc3)CO2)cc1 + O | nitration of the aromatic ring with nitric acid | -30.3 | -29.3 | 21.4 |
| c1ccc(CC2COC(c3ccccc3)C2)cc1 + O[N+](=O)[O-] = O=[N+]([O-])c1cccc(C2CC(Cc3ccccc3)CO2)c1 + O | nitration of the aromatic ring with nitric acid | -30.2 | -29.1 | 21.3 |
| c1ccc(CC2COC(c3ccccc3)C2)cc1 + C = CC1COC(c2ccccc2)C1 + Cc1ccccc1 | exchange of groups with methane | 4.2 | 0.1 | -0.0 |
| c1ccc(CC2COC(c3ccccc3)C2)cc1 + ClCl = Clc1ccccc1CC1COC(c2ccccc2)C1 + Cl | chlorination of the aromatic ring | -29.2 | -28.8 | 21.1 |
| c1ccc(CC2COC(c3ccccc3)C2)cc1 + ClCl = Clc1ccccc1C1CC(Cc2ccccc2)CO1 + Cl | chlorination of the aromatic ring | -29.4 | -28.7 | 21.1 |
| c1ccc(CC2COC(c3ccccc3)C2)cc1 + ClCl = ClC1(c2ccccc2)CC(Cc2ccccc2)CO1 + Cl | chlorination of a saturated carbon | -34.0 | -33.8 | 24.8 |
| c1ccc(CC2COC(c3ccccc3)C2)cc1 + ClCl = ClC1OC(c2ccccc2)CC1Cc1ccccc1 + Cl | chlorination of a saturated carbon | -34.7 | -34.1 | 25.0 |